# Enthalpies of isomers (computed, isolated molecules, 298.15 K, ±0.2 kcal/mol)

## C6H8Si

isomer,enthalpy above the lowest of these (kcal/mol)
C#C/C=C\C=C\[SiH3],0.0
C#C/C=C/C=C/[SiH3],0.0
C#C/C=C\C=C/[SiH3],1.7
C#C/C=C/C=C\[SiH3],1.7

## C6H9F2NO2

isomer,enthalpy above the lowest of these (kcal/mol)
CC/C=N/OC(=O)CC(F)F,0.0
CC/C=N\OC(=O)CC(F)F,1.0

## C7H15N3O2S

isomer,enthalpy above the lowest of these (kcal/mol)
NS(=O)(=O)[C@@H]1NC[C@H]2CCC[C@@H]2N1,0.0
NS(=O)(=O)[C@@H]1NC[C@@H]2CCC[C@H]2N1,0.9
NS(=O)(=O)[C@@H]1NC[C@@H]2CCC[C@@H]2N1,1.2
NS(=O)(=O)[C@@H]1NC[C@H]2CCC[C@H]2N1,1.4

## C18H24ClNO2

isomer,enthalpy above the lowest of these (kcal/mol)
O=C(O[C@@H]1CCCC[C@H]2CCNCC[C@H]21)c1ccccc1Cl,0.0
O=C(O[C@@H]1CCCC[C@H]2CCNCC[C@@H]21)c1ccccc1Cl,1.1
O=C(O[C@@H]1CCCC[C@@H]2CCNCC[C@@H]21)c1ccccc1Cl,1.6
O=C(O[C@@H]1CCCC[C@@H]2CCNCC[C@H]21)c1ccccc1Cl,2.9

## C13H22N3O5P

isomer,enthalpy above the lowest of these (kcal/mol)
CC[P@@](C)c1nc(C(=O)O[C@H]2[C@@H](N)C[C@H]2O[C@@H](C)OC)no1,0.0
CC[P@@](C)c1nc(C(=O)O[C@@H]2[C@H](N)C[C@H]2O[C@H](C)OC)no1,0.2
CC[P@@](C)c1nc(C(=O)O[C@@H]2[C@H](N)C[C@@H]2O[C@H](C)OC)no1,0.3
CC[P@@](C)c1nc(C(=O)O[C@@H]2[C@H](N)C[C@@H]2O[C@@H](C)OC)no1,1.0

## C14H10F3N

isomer,enthalpy above the lowest of these (kcal/mol)
N#C/C=C/C=C/C=C/c1ccc(C(F)(F)F)cc1,0.0
N#C/C=C/C=C\C=C\c1ccc(C(F)(F)F)cc1,1.7
N#C/C=C/C=C/C=C\c1ccc(C(F)(F)F)cc1,2.5
N#C/C=C/C=C\C=C/c1ccc(C(F)(F)F)cc1,4.2

## C8H13NO2S

isomer,enthalpy above the lowest of these (kcal/mol)
C=C[C@@H](CN)S/C=C\OC(C)=O,0.0
C=C[C@@H](CN)S/C=C/OC(C)=O,0.9

## C13H25N

isomer,enthalpy above the lowest of these (kcal/mol)
CC[C@@]12CCC[C@H]1NCCCC[C@H]2C,0.0
CC[C@@]12CCC[C@@H]1NCCCC[C@H]2C,0.1
CC[C@@]12CCC[C@H]1NCCCC[C@@H]2C,0.3
CC[C@@]12CCC[C@@H]1NCCCC[C@@H]2C,0.4